Calculated reaction thermochemistry (gas phase, 298.15 K, ±4 kJ/mol)

{"reaction": "CC(C)(C)c1cocc1CCO + ClCl (chlorine) = CC(C)(C)c1cocc1C(Cl)CO + Cl (hydrogen chloride)", "type": "chlorination of a saturated carbon", "reaction_enthalpy_kj_per_mol": -125}
{"reaction": "CC(C)(C)c1cocc1CCO + O[N+](=O)[O-] (nitric acid) = CC(C)(C)c1coc([N+](=O)[O-])c1CCO + O (water)", "type": "nitration of the aromatic ring with nitric acid", "reaction_enthalpy_kj_per_mol": -113}
{"reaction": "CC(C)(C)c1cocc1CCO + ClCl (chlorine) = CC(C)(C)c1coc(Cl)c1CCO + Cl (hydrogen chloride)", "type": "chlorination of the aromatic ring", "reaction_enthalpy_kj_per_mol": -114}
{"reaction": "CC(C)(C)c1cocc1CCO + O[N+](=O)[O-] (nitric acid) = CC(C)(C)c1c(CCO)coc1[N+](=O)[O-] + O (water)", "type": "nitration of the aromatic ring with nitric acid", "reaction_enthalpy_kj_per_mol": -86}
{"reaction": "CC(C)(C)c1n[nH]c2c(NC(=O)n3nnnc3N)nccc12 + O (water) = CC(C)(C)c1n[nH]c2c(N)nccc12 + Nc1nnnn1C(=O)O", "type": "hydrolysis of the C(=O)-N bond", "reaction_enthalpy_kj_per_mol": 34}
{"reaction": "CC(C)(C)c1n[nH]c2c(NC(=O)n3nnnc3N)nccc12 + O[N+](=O)[O-] (nitric acid) = CC(C)(C)c1n[nH]c2c(NC(=O)n3nnnc3N)ncc([N+](=O)[O-])c12 + O (water)", "type": "nitration of the aromatic ring with nitric acid", "reaction_enthalpy_kj_per_mol": -87}
{"reaction": "CC(C)(C)c1n[nH]c2c(NC(=O)n3nnnc3N)nccc12 + ClCl (chlorine) = CC(C)(C)c1n[nH]c2c(NC(=O)n3nnnc3N)nc(Cl)cc12 + Cl (hydrogen chloride)", "type": "chlorination of the aromatic ring", "reaction_enthalpy_kj_per_mol": -122}
{"reaction": "CC(C)(C)c1n[nH]c2c(NC(=O)n3nnnc3N)nccc12 + C (methane) = CC (ethane) + CC(C)c1n[nH]c2c(NC(=O)n3nnnc3N)nccc12", "type": "exchange of groups with methane", "reaction_enthalpy_kj_per_mol": 20}
{"reaction": "CC(C)(C)c1nc(C(=O)Nc2cnncn2)c(N)s1 + O (water) = CC(C)(C)c1nc(C(=O)O)c(N)s1 + Nc1cnncn1", "type": "hydrolysis of the C(=O)-N bond", "reaction_enthalpy_kj_per_mol": 14}
{"reaction": "CC(C)(C)c1nc(C(=O)Nc2cnncn2)c(N)s1 + ClCl (chlorine) = CC(C)(CCl)c1nc(C(=O)Nc2cnncn2)c(N)s1 + Cl (hydrogen chloride)", "type": "chlorination of a saturated carbon", "reaction_enthalpy_kj_per_mol": -117}
{"reaction": "CC(C)(C)c1nc(C(=O)Nc2cnncn2)c(N)s1 + O[N+](=O)[O-] (nitric acid) = CC(C)(C)c1nc(C(=O)Nc2cnnc([N+](=O)[O-])n2)c(N)s1 + O (water)", "type": "nitration of the aromatic ring with nitric acid", "reaction_enthalpy_kj_per_mol": -98}
{"reaction": "CC(C)(C)c1nc(C=NO)nnc1C(F)(F)F + C (methane) = CC(C)C (isobutane) + Cc1nc(C=NO)nnc1C(F)(F)F", "type": "exchange of groups with methane", "reaction_enthalpy_kj_per_mol": -8}
{"reaction": "CC(C)(C)c1nc(C=NO)nnc1C(F)(F)F + [H][H] (hydrogen) = CC(C)(C)c1nc(CNO)nnc1C(F)(F)F", "type": "hydrogenation of the C=N bond", "reaction_enthalpy_kj_per_mol": -69}
{"reaction": "CC(C)(C)c1nc(C=NO)nnc1C(F)(F)F + ClCl (chlorine) = CC(C)(CCl)c1nc(C=NO)nnc1C(F)(F)F + Cl (hydrogen chloride)", "type": "chlorination of a saturated carbon", "reaction_enthalpy_kj_per_mol": -119}